**Conformers (computed, isolated molecules, atoms numbered as in the SMILES, hydrogens last, ±0.1 kcal/mol)**

CS(=O)(=O)/C=C/c1cccc(CC#N)c1:

conformer: shape, relative energy (kcal/mol)
1: C1-S2-C5-C6 114°; C5-C6-C7-C8 -1°; C10-C11-C12-C13 5°, 0.00
2: C1-S2-C5-C6 -114°; C5-C6-C7-C8 -172°; C10-C11-C12-C13 92°, 0.55
3: C1-S2-C5-C6 -112°; C5-C6-C7-C8 15°; C10-C11-C12-C13 -88°, 0.66

CS(=O)(=O)/C=C\c1cccc(CC#N)c1:

1: C1-S2-C5-C6 53°; C5-C6-C7-C8 -144°; C10-C11-C12-C13 17°, 0.00
2: C1-S2-C5-C6 52°; C5-C6-C7-C8 -142°; C10-C11-C12-C13 25°, 0.01
3: C1-S2-C5-C6 53°; C5-C6-C7-C8 -148°; C10-C11-C12-C13 78°, 0.44
4: C1-S2-C5-C6 53°; C5-C6-C7-C8 34°; C10-C11-C12-C13 2°, 0.93

c1cc(NCNNc2nnon2)ncn1:

1: C2-C3-N4-C5 175°; C3-N4-C5-N6 -68°; N4-C5-N6-N7 -62°; C5-N6-N7-C8 101°; N6-N7-C8-N9 162°, 0.00
2: C2-C3-N4-C5 176°; C3-N4-C5-N6 71°; N4-C5-N6-N7 56°; C5-N6-N7-C8 147°; N6-N7-C8-N9 166°, 1.86
3: C2-C3-N4-C5 -166°; C3-N4-C5-N6 89°; N4-C5-N6-N7 -70°; C5-N6-N7-C8 94°; N6-N7-C8-N9 29°, 2.07
4: C2-C3-N4-C5 -168°; C3-N4-C5-N6 89°; N4-C5-N6-N7 -53°; C5-N6-N7-C8 69°; N6-N7-C8-N9 31°, 2.31
5: C2-C3-N4-C5 175°; C3-N4-C5-N6 70°; N4-C5-N6-N7 56°; C5-N6-N7-C8 142°; N6-N7-C8-N9 -47°, 2.40

COC[C@@H](Cl)Cc1ccc(C#N)cc1:

1: C1-O2-C3-C4 -179°; O2-C3-C4-Cl5 179°; C3-C4-C6-C7 -54°; C4-C6-C7-C8 91°, 0.00
2: C1-O2-C3-C4 -179°; O2-C3-C4-Cl5 175°; C3-C4-C6-C7 172°; C4-C6-C7-C8 99°, 0.65
3: C1-O2-C3-C4 179°; O2-C3-C4-Cl5 -72°; C3-C4-C6-C7 59°; C4-C6-C7-C8 -97°, 0.88
4: C1-O2-C3-C4 175°; O2-C3-C4-Cl5 -71°; C3-C4-C6-C7 60°; C4-C6-C7-C8 81°, 0.88
5: C1-O2-C3-C4 -83°; O2-C3-C4-Cl5 176°; C3-C4-C6-C7 171°; C4-C6-C7-C8 98°, 1.70

C=C/C=C(/SC)C(=O)CC(=O)O:

1: C1-C2-C3-C4 180°; C3-C4-S5-C6 96°; C3-C4-C7-O8 -31°; C4-C7-C9-C10 84°; C7-C9-C10-O11 19°, 0.00
2: C1-C2-C3-C4 -180°; C3-C4-S5-C6 -120°; C3-C4-C7-O8 37°; C4-C7-C9-C10 54°; C7-C9-C10-O11 21°, 0.05
3: C1-C2-C3-C4 180°; C3-C4-S5-C6 -56°; C3-C4-C7-O8 -23°; C4-C7-C9-C10 -54°; C7-C9-C10-O11 -21°, 0.05
4: C1-C2-C3-C4 -180°; C3-C4-S5-C6 83°; C3-C4-C7-O8 21°; C4-C7-C9-C10 159°; C7-C9-C10-O11 -158°; hydrogen bond O12-H···O8 1.73 Å, 1.46

CC(C)(C)[C@@H]1C[C@@H](C(=O)O)C(=O)O1:

1: C1-C2-C5-C6 53°; C6-C7-C8-O9 -26°; C7-C8-O10-H27 -12°; hydrogen bond O10-H···O12 1.83 Å, 0.00
2: C1-C2-C5-C6 -59°; C6-C7-C8-O9 -18°; C7-C8-O10-H27 -10°; hydrogen bond O10-H···O12 1.97 Å, 0.81
3: C1-C2-C5-C6 62°; C6-C7-C8-O9 21°; C7-C8-O10-H27 -177°, 1.16